# Reaction thermochemistry (computed, isolated molecules, 298.15 K, machine-learned potential, ±3 kJ/mol)

| reaction | type | ΔH (kJ/mol) | Gibbs energy of reaction (kJ/mol) |
| --- | --- | --- | --- |
| CC(C)(C)c1nc(NO)n(C(N)=O)n1 + O -> CC(C)(C)c1nc(NO)n(C(=O)O)n1 + N | hydrolysis of the C(=O)-N bond | 21 | 23 |
| CC(C)(C)c1nc(NO)n(C(N)=O)n1 + C -> CC + CC(C)c1nc(NO)n(C(N)=O)n1 | exchange of groups with methane | 19 | 16 |
| CC(C)(C)c1nc(NO)n(C(N)=O)n1 + ClCl -> CC(C)(CCl)c1nc(NO)n(C(N)=O)n1 + Cl | chlorination of a saturated carbon | -122 | -115 |